Enthalpies of isomers (computed, isolated molecules, 298.15 K):

C7H11NO2 (±0.2 kcal/mol)

{"isomer": "COC(=O)C/N=C/C1CC1", "enthalpy_above_the_lowest_of_these_kcal_per_mol": 0.0}
{"isomer": "COC(=O)C/N=C\\C1CC1", "enthalpy_above_the_lowest_of_these_kcal_per_mol": 2.1}

C6H8F3N (±0.2 kcal/mol)

{"isomer": "C=CC/C=N/CC(F)(F)F", "enthalpy_above_the_lowest_of_these_kcal_per_mol": 0.0}
{"isomer": "C=CC/C=N\\CC(F)(F)F", "enthalpy_above_the_lowest_of_these_kcal_per_mol": 2.8}

C9H10ClN3O (±0.6 kcal/mol)

{"isomer": "CC(=O)/C(=C/c1cnccn1)[C@@H](N)Cl", "enthalpy_above_the_lowest_of_these_kcal_per_mol": 0.0}
{"isomer": "N#CNNc1cccc(Cl)c1CCO", "enthalpy_above_the_lowest_of_these_kcal_per_mol": 19.5}
{"isomer": "C#C[C@@H]1C[C@H](OCc2nnc[nH]2)[C@H]1Cl", "enthalpy_above_the_lowest_of_these_kcal_per_mol": 58.5}

C14H11FO (±0.7 kcal/mol)

{"isomer": "CC(=O)c1ccc(-c2ccc(F)cc2)cc1", "enthalpy_above_the_lowest_of_these_kcal_per_mol": 0.0}
{"isomer": "C=C/C=C(\\C#CC)C(=O)c1ccc(F)cc1", "enthalpy_above_the_lowest_of_these_kcal_per_mol": 62.9}
{"isomer": "C#CC/C(=C\\C=C)C(=O)c1ccc(F)cc1", "enthalpy_above_the_lowest_of_these_kcal_per_mol": 70.1}

C11H15FO (±0.6 kcal/mol)

{"isomer": "Cc1ccc([C@@H](CO)CCF)cc1", "enthalpy_above_the_lowest_of_these_kcal_per_mol": 0.0}
{"isomer": "OC[C@@H](CF)CCc1ccccc1", "enthalpy_above_the_lowest_of_these_kcal_per_mol": 3.4}
{"isomer": "FC[C@H]1CC[C@H](c2ccco2)CC1", "enthalpy_above_the_lowest_of_these_kcal_per_mol": 7.5}

C8H15N (±0.19 kcal/mol)

{"isomer": "C=CC/N=C/C(C)(C)C", "enthalpy_above_the_lowest_of_these_kcal_per_mol": 0.0}
{"isomer": "C=CC/N=C\\C(C)(C)C", "enthalpy_above_the_lowest_of_these_kcal_per_mol": 7.5}

C15H20N4O (±0.3 kcal/mol)

{"isomer": "CC[C@@H]1C[C@@]2([C@@H](N)O)CCC[C@@]12C#Cc1cnncn1", "enthalpy_above_the_lowest_of_these_kcal_per_mol": 0.0}
{"isomer": "CC[C@@H]1C[C@]2([C@@H](N)O)CCC[C@@]12C#Cc1cnncn1", "enthalpy_above_the_lowest_of_these_kcal_per_mol": 32.9}
{"isomer": "CC[C@@H]1C[C@@]2([C@@H](N)O)CCC[C@]12C#Cc1cnncn1", "enthalpy_above_the_lowest_of_these_kcal_per_mol": 37.6}
{"isomer": "CC[C@@H]1C[C@@]2([C@H](N)O)CCC[C@]12C#Cc1cnncn1", "enthalpy_above_the_lowest_of_these_kcal_per_mol": 39.1}

C3H10N2O (±0.3 kcal/mol)

{"isomer": "CCC(N)(N)O", "enthalpy_above_the_lowest_of_these_kcal_per_mol": 0.0}
{"isomer": "C[C@@](N)(O)CN", "enthalpy_above_the_lowest_of_these_kcal_per_mol": 4.4}
{"isomer": "NCC[C@@H](N)O", "enthalpy_above_the_lowest_of_these_kcal_per_mol": 8.7}
{"isomer": "NC(N)CCO", "enthalpy_above_the_lowest_of_these_kcal_per_mol": 11.9}
{"isomer": "NCC(O)CN", "enthalpy_above_the_lowest_of_these_kcal_per_mol": 14.1}
{"isomer": "NC[C@@H](N)CO", "enthalpy_above_the_lowest_of_these_kcal_per_mol": 14.9}
{"isomer": "NCCNCO", "enthalpy_above_the_lowest_of_these_kcal_per_mol": 18.2}
{"isomer": "NCNCCO", "enthalpy_above_the_lowest_of_these_kcal_per_mol": 21.1}